## Calculated deprotonation enthalpies (gas phase, 298.15 K, ±0.5 kcal/mol)

### COC(=O)C=CCNC(C)=O

ion formed: atom; deprotonation enthalpy (kcal/mol)
COC(=O)C=CC[N-]C(C)=O: N; 352.5
[CH2-]C(=O)NCC=CC(=O)OC: C; 371.1

### NC(=O)c1cscc1N

[NH-]C(=O)c1cscc1N: N; 349.6
[NH-]c1cscc1C(N)=O: N; 352.7

### CC(=O)NC(O)C(=O)OCOC(C)=O

CC(=O)[N-]C(O)C(=O)OCOC(C)=O: N; 345.7
[CH2-]C(=O)OCOC(=O)C(O)NC(C)=O: C; 347.1
CC(=O)NC([O-])C(=O)OCOC(C)=O: O; 349.1
CC(=O)N[C-](O)C(=O)OCOC(C)=O: C; 357.3
[CH2-]C(=O)NC(O)C(=O)OCOC(C)=O: C; 362.9

### COCC(=O)OCCl

CO[CH-]C(=O)OCCl: C; 359.3

### CC(=O)COC(=O)CCc1ccccc1

CC(=O)[CH-]OC(=O)CCc1ccccc1: C; 355.0
[CH2-]C(=O)COC(=O)CCc1ccccc1: C; 358.8
CC(=O)COC(=O)[CH-]Cc1ccccc1: C; 361.4

### C#CCC(C(=O)NCF)C(F)(F)F

C#CCC(C(=O)[N-]CF)C(F)(F)F: N; 340.6
C#CC[C-](C(=O)NCF)C(F)(F)F: C; 345.3
[C-]#CCC(C(=O)NCF)C(F)(F)F: C; 356.4